Computed reaction thermochemistry (gas phase, 298.15 K, from a machine-learned potential, ±0.8 kcal/mol)

reaction: reaction enthalpy (kcal/mol); Gibbs energy of reaction (kcal/mol)
CCc1ccc(C#N)cn1 + ClCl → N#Cc1ccc(CCCl)nc1 + Cl: -28.7; -27.9
CCc1ccc(C#N)cn1 + ClCl → CCc1ccc(C#N)c(Cl)n1 + Cl: -29.1; -28.5
CCc1ccc(C#N)cn1 + ClCl → CCc1ncc(C#N)cc1Cl + Cl: -27.6; -26.9
CCc1ccc(C#N)cn1 + ClCl → CC(Cl)c1ccc(C#N)cn1 + Cl: -29.2; -28.3
CCc1ccc(C#N)cn1 + O[N+](=O)[O-] → CCc1ccc(C#N)c([N+](=O)[O-])n1 + O: -22.9; -21.6
CCc1ccc(C#N)cn1 + O → CCc1ccc(C(N)=O)cn1: -18.2; -6.9
CCc1ccc(C#N)cn1 + O[N+](=O)[O-] → CCc1ncc(C#N)cc1[N+](=O)[O-] + O: -23.9; -22.2
O=C(NC[N+](=O)[O-])c1cccc(C(F)(F)F)c1 + ClCl → O=C(NC[N+](=O)[O-])c1cccc(C(F)(F)F)c1Cl + Cl: -22.6; -21.6
O=C(NC[N+](=O)[O-])c1cccc(C(F)(F)F)c1 + O → NC[N+](=O)[O-] + O=C(O)c1cccc(C(F)(F)F)c1: 3.0; 0.9
O=C(NC[N+](=O)[O-])c1cccc(C(F)(F)F)c1 + O[N+](=O)[O-] → O=C(NC[N+](=O)[O-])c1cc(C(F)(F)F)ccc1[N+](=O)[O-] + O: -22.7; -21.2
O=C(NC[N+](=O)[O-])c1cccc(C(F)(F)F)c1 + O[N+](=O)[O-] → O=C(NC[N+](=O)[O-])c1cc([N+](=O)[O-])cc(C(F)(F)F)c1 + O: -26.9; -25.4
O=C(NC[N+](=O)[O-])c1cccc(C(F)(F)F)c1 + C → Cc1cccc(C(F)(F)F)c1 + O=CNC[N+](=O)[O-]: 8.2; 4.5
O=C(NC[N+](=O)[O-])c1cccc(C(F)(F)F)c1 + ClCl → O=C(NC[N+](=O)[O-])c1cc(Cl)cc(C(F)(F)F)c1 + Cl: -27.6; -27.0
O=C(NC[N+](=O)[O-])c1cccc(C(F)(F)F)c1 + C → Cc1cccc(C(=O)NC[N+](=O)[O-])c1 + FC(F)F: 4.0; 1.4
O=C(NC[N+](=O)[O-])c1cccc(C(F)(F)F)c1 + ClCl → O=C(NC(Cl)[N+](=O)[O-])c1cccc(C(F)(F)F)c1 + Cl: -23.4; -22.8
Oc1cc2ccc(Cc3ccccc3)cc2o1 + ClCl → Oc1cc2ccc(C(Cl)c3ccccc3)cc2o1 + Cl: -28.0; -27.2
Oc1cc2ccc(Cc3ccccc3)cc2o1 + O[N+](=O)[O-] → O=[N+]([O-])c1ccccc1Cc1ccc2cc(O)oc2c1 + O: -28.8; -26.7
Oc1cc2ccc(Cc3ccccc3)cc2o1 + C → Cc1ccc2cc(O)oc2c1 + Cc1ccccc1: 2.8; -1.1
Oc1cc2ccc(Cc3ccccc3)cc2o1 + ClCl → Oc1cc2c(Cl)cc(Cc3ccccc3)cc2o1 + Cl: -29.7; -29.0
Oc1cc2ccc(Cc3ccccc3)cc2o1 + ClCl → Oc1cc2ccc(Cc3cccc(Cl)c3)cc2o1 + Cl: -29.7; -28.8
Oc1cc2ccc(Cc3ccccc3)cc2o1 + O[N+](=O)[O-] → O=[N+]([O-])c1ccc(Cc2ccc3cc(O)oc3c2)cc1 + O: -31.1; -29.4
NCCc1ccncc1 + ClCl → NC(Cl)Cc1ccncc1 + Cl: -35.6; -34.6
NCCc1ccncc1 + ClCl → NCC(Cl)c1ccncc1 + Cl: -29.5; -28.6
NCCc1ccncc1 + O[N+](=O)[O-] → NCCc1ccncc1[N+](=O)[O-] + O: -27.1; -24.9
NCCc1ccncc1 + C → CCN + Cc1ccncc1: 3.4; 0.6
NCCc1ccncc1 + O[N+](=O)[O-] → NCCc1ccnc([N+](=O)[O-])c1 + O: -29.2; -27.8
NCCc1ccncc1 + ClCl → NCCc1ccnc(Cl)c1 + Cl: -31.0; -30.4
NCCc1ccncc1 + ClCl → NCCc1ccncc1Cl + Cl: -29.2; -28.5
NCCc1ccncc1 + C → CCc1ccncc1 + CN: 5.3; 3.1